Calculated vibrations of CC(=O)O[C@H]1CCC[C@@H](C#N)O1, C8H11NO3 (isolated molecules, harmonic):

Harmonic vibrations (cm^-1): 54, 60, 91, 95, 124, 148, 223, 264, 309, 331, 371, 415, 464, 506, 543, 554, 582, 624, 671, 844, 874, 890, 933, 943, 954, 1018, 1041, 1070, 1073, 1118, 1128, 1150, 1171, 1213, 1226, 1262, 1289, 1330, 1342, 1364, 1381, 1399, 1408, 1417, 1435, 1480, 1483, 1487, 1491, 1505, 1824, 2304, 2995, 3031, 3034, 3058, 3059, 3068, 3101, 3112, 3117, 3143, 3185
Zero-point energy: 5.094 eV
Entropy at 298.15 K (vibrations below 60 cm^-1 counted as 60): 450.9 J/(mol K)
Rotational constants (GHz): 1.475, 0.607, 0.472